## Bonds broken and formed (calculated, gas phase, 298.15 K, bond dissociation enthalpies in kJ/mol, ±3 kJ/mol)

CCC1CCN(c2ccccc2)C1 + ClCl → CCC1CCN(Cl)C1 + Clc1ccccc1; broken N-C in CCC1CCN(c2ccccc2)C1 402.1, Cl-Cl in ClCl 242.0; formed N-Cl in CCC1CCN(Cl)C1 233.3, C-Cl in Clc1ccccc1 405.4; ΔH 644.1 - 638.7 = 5.4 kJ/mol